Computed conformers of COC(=O)[C@@H]1NCCC[C@@H]1N(C)C (isolated molecules, atoms numbered as in the SMILES, hydrogens last, ±0.1 kcal/mol)

conformer: shape, ΔE (kcal/mol)
1: C1-O2-C3-O4 5°; O2-C3-C5-N6 -127°; C9-C10-N11-C12 47°; C3 on C5 axial; N11 on C10 equatorial, 0.00
2: C1-O2-C3-O4 -4°; O2-C3-C5-N6 62°; C9-C10-N11-C12 50°; C3 on C5 axial; N11 on C10 equatorial, 1.03
3: C1-O2-C3-O4 2°; O2-C3-C5-N6 170°; C9-C10-N11-C12 -152°; C3 on C5 equatorial; N11 on C10 axial, 1.26
4: C1-O2-C3-O4 6°; O2-C3-C5-N6 -160°; C9-C10-N11-C12 74°; C3 on C5 equatorial; N11 on C10 axial, 2.10
5: C1-O2-C3-O4 2°; O2-C3-C5-N6 -123°; C9-C10-N11-C12 -37°; C3 on C5 axial; N11 on C10 equatorial, 2.12